Computed conformers (gas phase, atoms numbered as in the SMILES, hydrogens last, from a machine-learned potential, ±0.1 kcal/mol)

**CO[C@H](C)CC[N+](=O)[O-]**

| conformer | shape | relative energy (kcal/mol) |
| --- | --- | --- |
| 1 | C1-O2-C3-C4 -83°; O2-C3-C5-C6 -59°; C3-C5-C6-N7 -63°; C5-C6-N7-O8 -66° | 0.00 |
| 2 | C1-O2-C3-C4 -70°; O2-C3-C5-C6 -56°; C3-C5-C6-N7 -174°; C5-C6-N7-O8 -103° | 1.10 |
| 3 | C1-O2-C3-C4 -67°; O2-C3-C5-C6 62°; C3-C5-C6-N7 79°; C5-C6-N7-O8 41° | 1.50 |
| 4 | C1-O2-C3-C4 -84°; O2-C3-C5-C6 -66°; C3-C5-C6-N7 69°; C5-C6-N7-O8 -121° | 1.57 |
| 5 | C1-O2-C3-C4 -169°; O2-C3-C5-C6 55°; C3-C5-C6-N7 -172°; C5-C6-N7-O8 -99° | 1.60 |

**COCC[C@H](C)C1CC1**

| conformer | shape | relative energy (kcal/mol) |
| --- | --- | --- |
| 1 | C1-O2-C3-C4 -179°; O2-C3-C4-C5 59°; C3-C4-C5-C6 -177°; C4-C5-C7-C8 -158° | 0.00 |
| 2 | C1-O2-C3-C4 -68°; O2-C3-C4-C5 -51°; C3-C4-C5-C6 -60°; C4-C5-C7-C8 -82° | 1.52 |
| 3 | C1-O2-C3-C4 179°; O2-C3-C4-C5 79°; C3-C4-C5-C6 -64°; C4-C5-C7-C8 -152° | 1.80 |
| 4 | C1-O2-C3-C4 78°; O2-C3-C4-C5 173°; C3-C4-C5-C6 -174°; C4-C5-C7-C8 -160° | 2.35 |
| 5 | C1-O2-C3-C4 -179°; O2-C3-C4-C5 -75°; C3-C4-C5-C6 63°; C4-C5-C7-C8 -78° | 2.36 |

**COCC[C@H](C)OS(=O)(=O)O**

| conformer | shape | relative energy (kcal/mol) |
| --- | --- | --- |
| 1 | C1-O2-C3-C4 -67°; O2-C3-C4-C5 -59°; C3-C4-C5-C6 -169°; C4-C5-O7-S8 -129°; C5-O7-S8-O9 -52°; hydrogen bond O11-H···O2 1.65 Å | 0.00 |
| 2 | C1-O2-C3-C4 -167°; O2-C3-C4-C5 86°; C3-C4-C5-C6 81°; C4-C5-O7-S8 -91°; C5-O7-S8-O9 -51°; hydrogen bond O11-H···O2 1.65 Å | 0.99 |
| 3 | C1-O2-C3-C4 -169°; O2-C3-C4-C5 -66°; C3-C4-C5-C6 -165°; C4-C5-O7-S8 -128°; C5-O7-S8-O9 -47°; hydrogen bond O11-H···O2 1.66 Å | 1.23 |
| 4 | C1-O2-C3-C4 162°; O2-C3-C4-C5 -88°; C3-C4-C5-C6 166°; C4-C5-O7-S8 85°; C5-O7-S8-O9 -164°; hydrogen bond O11-H···O2 1.64 Å | 2.48 |
| 5 | C1-O2-C3-C4 -168°; O2-C3-C4-C5 64°; C3-C4-C5-C6 -174°; C4-C5-O7-S8 -130°; C5-O7-S8-O9 74° | 4.88 |

**COCC[C@H](C)SC**

| conformer | shape | relative energy (kcal/mol) |
| --- | --- | --- |
| 1 | C1-O2-C3-C4 -177°; O2-C3-C4-C5 61°; C3-C4-C5-C6 -168°; C4-C5-S7-C8 -162° | 0.00 |
| 2 | C1-O2-C3-C4 -177°; O2-C3-C4-C5 63°; C3-C4-C5-C6 -170°; C4-C5-S7-C8 66° | 0.25 |
| 3 | C1-O2-C3-C4 178°; O2-C3-C4-C5 170°; C3-C4-C5-C6 -173°; C4-C5-S7-C8 -170° | 0.99 |
| 4 | C1-O2-C3-C4 178°; O2-C3-C4-C5 -80°; C3-C4-C5-C6 57°; C4-C5-S7-C8 -68° | 1.50 |
| 5 | C1-O2-C3-C4 -178°; O2-C3-C4-C5 -173°; C3-C4-C5-C6 -65°; C4-C5-S7-C8 -68° | 1.55 |

**COCC[C@H](C)[N+](=O)[O-]**

| conformer | shape | relative energy (kcal/mol) |
| --- | --- | --- |
| 1 | C1-O2-C3-C4 -178°; O2-C3-C4-C5 60°; C3-C4-C5-C6 180°; C4-C5-N7-O8 50° | 0.00 |
| 2 | C1-O2-C3-C4 -178°; O2-C3-C4-C5 -55°; C3-C4-C5-C6 -61°; C4-C5-N7-O8 63° | 1.03 |
| 3 | C1-O2-C3-C4 179°; O2-C3-C4-C5 176°; C3-C4-C5-C6 180°; C4-C5-N7-O8 65° | 1.36 |
| 4 | C1-O2-C3-C4 176°; O2-C3-C4-C5 -63°; C3-C4-C5-C6 -168°; C4-C5-N7-O8 -129° | 1.70 |
| 5 | C1-O2-C3-C4 -80°; O2-C3-C4-C5 -57°; C3-C4-C5-C6 -168°; C4-C5-N7-O8 -136° | 1.85 |